Electron affinities of radicals, computed (gas phase, 298.15 K, machine-learned potential, ±0.5 kcal/mol)

{"radical": "C[C](N)C(=O)OCF", "anion": "C[C-](N)C(=O)OCF", "electron_affinity_kcal_per_mol": 27.7}
{"radical": "CC([NH])C(=O)OCF", "anion": "CC([NH-])C(=O)OCF", "electron_affinity_kcal_per_mol": 35.5}
{"radical": "C=NC(=O)[CH]S(C)(=O)=O", "anion": "C=NC(=O)[CH-]S(C)(=O)=O", "electron_affinity_kcal_per_mol": 77.7}
{"radical": "[CH2]S(=O)(=O)CC(=O)N=C", "anion": "C=NC(=O)CS([CH2-])(=O)=O", "electron_affinity_kcal_per_mol": 60.6}
{"radical": "CO[C]1CNC1=O", "anion": "CO[C-]1CNC1=O", "electron_affinity_kcal_per_mol": 29.3}
{"radical": "COC1C[N]C1=O", "anion": "COC1C[N-]C1=O", "electron_affinity_kcal_per_mol": 66.8}